Calculated bonds broken and formed (gas phase, 298.15 K, bond dissociation enthalpies in kJ/mol, ±3 kJ/mol)

NCC(Nc1ccc2c(c1)NCC(C=O)C2)C(F)(F)F + hydrogen, [H][H] -> O=CC1CNc2cc(NCC(F)(F)F)ccc2C1 + methylamine, CN: ΔH -17 kJ/mol
  broken: C-C in NCC(Nc1ccc2c(c1)NCC(C=O)C2)C(F)(F)F 313, H-H in hydrogen, [H][H] 435
  formed: C-H in O=CC1CNc2cc(NCC(F)(F)F)ccc2C1 377, C-H in methylamine, CN 388

O=NCCc1ccc(F)cc1 + hydrogen peroxide, OO -> O=NO + OCCc1ccc(F)cc1: ΔH -228 kJ/mol
  broken: N-C in O=NCCc1ccc(F)cc1 169, O-O in hydrogen peroxide, OO 210
  formed: N-O in O=NO 207, C-O in OCCc1ccc(F)cc1 400